Computed bond lengths and angles of C=C(C)C/C=C\OC (gas phase, atoms numbered as in the SMILES, hydrogens last):

| bond | length (Å) |
| --- | --- |
| C1=C2 | 1.334 |
| C2-C3 | 1.499 |
| C2-C4 | 1.509 |
| C4-C5 | 1.501 |
| C5=C6 | 1.333 |
| C6-O7 | 1.362 |
| O7-C8 | 1.416 |

| angle | value (degrees) |
| --- | --- |
| C1-C2-C3 | 122.4 |
| C1-C2-C4 | 121.5 |
| C3-C2-C4 | 116.1 |
| C2-C4-C5 | 112.1 |
| C4-C5-C6 | 124.5 |
| C5-C6-O7 | 122.1 |
| C6-O7-C8 | 113.7 |